Effects of one substituent (computed, isolated molecules, 298.15 K, ±2 kJ/mol):

Bond dissociation enthalpy:

substituent,molecule,product,bond dissociation enthalpy (kJ/mol)
dimethylamino,CN(C)CCCc1ccccc1,[CH2]CN(C)C + [CH2]c1ccccc1,327
methylthio,CSCCCc1ccccc1,[CH2]CSC + [CH2]c1ccccc1,323
fluoro,FCCCc1ccccc1,[CH2]CF + [CH2]c1ccccc1,330
acetyl,CC(=O)CCCc1ccccc1,[CH2]CC(C)=O + [CH2]c1ccccc1,327
trifluoromethyl,FC(F)(F)CCCc1ccccc1,[CH2]CC(F)(F)F + [CH2]c1ccccc1,328
methoxymethyl,COCCCCc1ccccc1,[CH2]CCOC + [CH2]c1ccccc1,324
tert-butyl,CC(C)(C)CCCc1ccccc1,[CH2]CC(C)(C)C + [CH2]c1ccccc1,321
carboxy,O=C(O)CCCc1ccccc1,[CH2]CC(=O)O + [CH2]c1ccccc1,327
formyl,O=CCCCc1ccccc1,[CH2]CC=O + [CH2]c1ccccc1,325
nitro,O=[N+]([O-])CCCc1ccccc1,[CH2]C[N+](=O)[O-] + [CH2]c1ccccc1,334
acetoxy,CC(=O)OCCCc1ccccc1,[CH2]COC(C)=O + [CH2]c1ccccc1,331
mercapto,SCCCc1ccccc1,[CH2]CS + [CH2]c1ccccc1,323
hydroxymethyl,OCCCCc1ccccc1,[CH2]CCO + [CH2]c1ccccc1,324
amino,NCCCc1ccccc1,[CH2]CN + [CH2]c1ccccc1,326
cyclopropyl,c1ccc(CCCC2CC2)cc1,[CH2]c1ccccc1 + [CH2]CC1CC1,324
cyano,N#CCCCc1ccccc1,[CH2]CC#N + [CH2]c1ccccc1,334
carbamoyl,NC(=O)CCCc1ccccc1,[CH2]CC(N)=O + [CH2]c1ccccc1,329
methoxycarbonyl,COC(=O)CCCc1ccccc1,[CH2]CC(=O)OC + [CH2]c1ccccc1,327
ethyl,CCCCCc1ccccc1,[CH2]CCC + [CH2]c1ccccc1,323
phenyl,c1ccc(CCCc2ccccc2)cc1,[CH2]c1ccccc1 + [CH2]Cc1ccccc1,328
chloro,ClCCCc1ccccc1,[CH2]CCl + [CH2]c1ccccc1,327
methylsulfinyl,CS(=O)CCCc1ccccc1,[CH2]CS(C)=O + [CH2]c1ccccc1,322
H,CCCc1ccccc1,[CH2]C + [CH2]c1ccccc1,321
bromo,BrCCCc1ccccc1,[CH2]CBr + [CH2]c1ccccc1,320
ethynyl,C#CCCCc1ccccc1,C#CC[CH2] + [CH2]c1ccccc1,331
vinyl,C=CCCCc1ccccc1,[CH2]CC=C + [CH2]c1ccccc1,326
benzyl,c1ccc(CCCCc2ccccc2)cc1,[CH2]c1ccccc1 + [CH2]CCc1ccccc1,325
hydroxy,OCCCc1ccccc1,[CH2]CO + [CH2]c1ccccc1,326
acetamido,CC(=O)NCCCc1ccccc1,[CH2]CNC(C)=O + [CH2]c1ccccc1,332
isopropyl,CC(C)CCCc1ccccc1,[CH2]CC(C)C + [CH2]c1ccccc1,323
chloromethyl,ClCCCCc1ccccc1,[CH2]CCCl + [CH2]c1ccccc1,326
methoxy,COCCCc1ccccc1,[CH2]COC + [CH2]c1ccccc1,330
aminomethyl,NCCCCc1ccccc1,[CH2]CCN + [CH2]c1ccccc1,323
methyl,CCCCc1ccccc1,[CH2]CC + [CH2]c1ccccc1,323
methylsulfonyl,CS(=O)(=O)CCCc1ccccc1,[CH2]CS(C)(=O)=O + [CH2]c1ccccc1,325

Proton affinity:

substituent,molecule,product,proton affinity (kJ/mol)
methylsulfonyl,CC(=O)c1cccc(C(=O)CS(C)(=O)=O)c1,CC(=O)c1cccc(C(=[OH+])CS(C)(=O)=O)c1,855
nitro,CC(=O)c1cccc(C(=O)C[N+](=O)[O-])c1,CC(=O)c1cccc(C(=[OH+])C[N+](=O)[O-])c1,833
dimethylamino,CC(=O)c1cccc(C(=O)CN(C)C)c1,CC(=O)c1cccc(C(=[OH+])CN(C)C)c1,855
isopropyl,CC(=O)c1cccc(C(=O)CC(C)C)c1,CC(=O)c1cccc(C(=[OH+])CC(C)C)c1,866
methyl,CCC(=O)c1cccc(C(C)=O)c1,CCC(=[OH+])c1cccc(C(C)=O)c1,850
trifluoromethyl,CC(=O)c1cccc(C(=O)CC(F)(F)F)c1,CC(=O)c1cccc(C(=[OH+])CC(F)(F)F)c1,826
tert-butyl,CC(=O)c1cccc(C(=O)CC(C)(C)C)c1,CC(=O)c1cccc(C(=[OH+])CC(C)(C)C)c1,874
methoxy,COCC(=O)c1cccc(C(C)=O)c1,COCC(=[OH+])c1cccc(C(C)=O)c1,886
ethyl,CCCC(=O)c1cccc(C(C)=O)c1,CCCC(=[OH+])c1cccc(C(C)=O)c1,860
hydroxymethyl,CC(=O)c1cccc(C(=O)CCO)c1,CC(=O)c1cccc(C(=[OH+])CCO)c1,889
cyano,CC(=O)c1cccc(C(=O)CC#N)c1,CC(=O)c1cccc(C(=[OH+])CC#N)c1,814
methoxycarbonyl,COC(=O)CC(=O)c1cccc(C(C)=O)c1,COC(=O)CC(=[OH+])c1cccc(C(C)=O)c1,898
amino,CC(=O)c1cccc(C(=O)CN)c1,CC(=O)c1cccc(C(=[OH+])CN)c1,906
ethynyl,C#CCC(=O)c1cccc(C(C)=O)c1,C#CCC(=[OH+])c1cccc(C(C)=O)c1,857
acetoxy,CC(=O)OCC(=O)c1cccc(C(C)=O)c1,CC(=O)OCC(=[OH+])c1cccc(C(C)=O)c1,873
phenyl,CC(=O)c1cccc(C(=O)Cc2ccccc2)c1,CC(=O)c1cccc(C(=[OH+])Cc2ccccc2)c1,883
vinyl,C=CCC(=O)c1cccc(C(C)=O)c1,C=CCC(=[OH+])c1cccc(C(C)=O)c1,874
aminomethyl,CC(=O)c1cccc(C(=O)CCN)c1,CC(=O)c1cccc(C(=[OH+])CCN)c1,861
chloro,CC(=O)c1cccc(C(=O)CCl)c1,CC(=O)c1cccc(C(=[OH+])CCl)c1,849
fluoro,CC(=O)c1cccc(C(=O)CF)c1,CC(=O)c1cccc(C(=[OH+])CF)c1,846
H,CC(=O)c1cccc(C(C)=O)c1,CC(=O)c1cccc(C(C)=[OH+])c1,846
formyl,CC(=O)c1cccc(C(=O)CC=O)c1,CC(=O)c1cccc(C(=[OH+])CC=O)c1,874
mercapto,CC(=O)c1cccc(C(=O)CS)c1,CC(=O)c1cccc(C(=[OH+])CS)c1,842
methylthio,CSCC(=O)c1cccc(C(C)=O)c1,CSCC(=[OH+])c1cccc(C(C)=O)c1,878
bromo,CC(=O)c1cccc(C(=O)CBr)c1,CC(=O)c1cccc(C(=[OH+])CBr)c1,848
cyclopropyl,CC(=O)c1cccc(C(=O)CC2CC2)c1,CC(=O)c1cccc(C(=[OH+])CC2CC2)c1,865
hydroxy,CC(=O)c1cccc(C(=O)CO)c1,CC(=O)c1cccc(C(=[OH+])CO)c1,861
carboxy,CC(=O)c1cccc(C(=O)CC(=O)O)c1,CC(=O)c1cccc(C(=[OH+])CC(=O)O)c1,886
acetyl,CC(=O)CC(=O)c1cccc(C(C)=O)c1,CC(=O)CC(=[OH+])c1cccc(C(C)=O)c1,893